Conformers of C[C@@H]1OCC[C@@]2(C(=O)N[C@H]3CCNCSCC3)CCC[C@@H]12 (calculated, gas phase, atoms numbered as in the SMILES, hydrogens last, ±0.1 kcal/mol):

| conformer | shape | relative energy (kcal/mol) |
| --- | --- | --- |
| 1 | C5-C6-C7-O8 99°; C6-C7-N9-C10 174°; C7-N9-C10-C11 164°; hydrogen bond N9-H···O3 2.04 Å | 0.00 |
| 2 | C5-C6-C7-O8 105°; C6-C7-N9-C10 177°; C7-N9-C10-C11 81°; hydrogen bond N9-H···O3 2.03 Å | 1.07 |
| 3 | C5-C6-C7-O8 -114°; C6-C7-N9-C10 -175°; C7-N9-C10-C11 81°; C1 on C2 equatorial; C7 on C6 equatorial; C18 on C6 axial; C20 on C21 equatorial | 1.50 |
| 4 | C5-C6-C7-O8 104°; C6-C7-N9-C10 179°; C7-N9-C10-C11 -61°; hydrogen bond N9-H···O3 2.02 Å | 2.55 |
| 5 | C5-C6-C7-O8 15°; C6-C7-N9-C10 -178°; C7-N9-C10-C11 162° | 2.59 |